Calculated forces (±0.014 nN), one bond to hydrogen stretched or pressed. Atoms in the order of the SMILES, hydrogens last

molecule                            bond      relaxed length (pm)  length (pm)  force on H, away from its neighbour (nN)  energy above the relaxed shape (zJ)
CO/C=C\[C@H](O)C(F)F                O6–H16    96.4                 88.6         8.112                                     29
N#CC[C@H]1C(=O)NC(=O)[C@@H]1[SiH3]  Si11–H17  146.8                190.9        -5.346                                    162
O=C(/C=C/c1ccncc1)OCCF              C6–H17    108.1                129.7        -6.746                                    89
C=CC[C@H](C=C)S/C=C/c1ccccc1        C1–H16    108.2                140.7        -7.571                                    166
SCC[C@H](Br)CCl                     S1–H8     133.9                123.2        6.002                                     29
N#CCC/C(O)=C\[C@H]1CO1              C4–H14    109.1                120.0        -4.194                                    25
CC#CC1COOC1                         C1–H11    108.8                119.6        -4.235                                    25
C=C(CO/C=C/S)NC(C)=O                C10–H20   108.5                95.5         10.486                                    60